## Calculated conformers of CC(C)(C)c1cccc(/C=C/OC(F)(F)F)c1 (gas phase, atoms numbered as in the SMILES, hydrogens last, ±0.1 kcal/mol)

conformer: shape | relative energy (kcal/mol)
- 1: C1-C2-C5-C6 -1°; C8-C9-C10-C11 -19°; C10-C11-O12-C13 166°; C11-O12-C13-F14 -59° | 0.00
- 2: C1-C2-C5-C6 3°; C8-C9-C10-C11 -157°; C10-C11-O12-C13 -170°; C11-O12-C13-F14 180° | 0.06
- 3: C1-C2-C5-C6 -59°; C8-C9-C10-C11 -154°; C10-C11-O12-C13 4°; C11-O12-C13-F14 -63° | 1.42